**Electron affinities of radicals, calculated (gas phase, 298.15 K, ±0.5 kcal/mol)**

radical: anion | electron affinity (kcal/mol)
[CH2]C(=O)Oc1cc(O)[nH]n1: [CH2-]C(=O)Oc1cc(O)[nH]n1 | 48.3
CC(=O)Oc1cc([O])[nH]n1: CC(=O)Oc1cc([O-])[nH]n1 | 59.6
CC(=O)OC1=N[N]C(O)=C1: CC(=O)Oc1cc(O)[n-]n1 | 67.5
[CH2]C(=O)Oc1cc(O)n[nH]1: [CH2-]C(=O)Oc1cc(O)n[nH]1 | 60.4
CC(=O)Oc1cc([O])n[nH]1: CC(=O)Oc1cc([O-])n[nH]1 | 51.4
CC(=O)OC1=CC(O)=N[N]1: CC(=O)Oc1cc(O)n[n-]1 | 67.5